# Conformers (calculated, isolated molecules, atoms numbered as in the SMILES, hydrogens last, from a machine-learned potential, ±0.4 kJ/mol)

## C[S@@](=O)[C@@H]1CC[C@@H](C(N)=O)C1

conformer  shape                                                    ΔE (kJ/mol)
1          C1-S2-C4-C5 -65°; C6-C7-C8-N9 -119°; C7-C8-N9-H21 -5°    0.0
2          C1-S2-C4-C5 -69°; C6-C7-C8-N9 -90°; C7-C8-N9-H21 -3°     1.9
3          C1-S2-C4-C5 -63°; C6-C7-C8-N9 -147°; C7-C8-N9-H21 -175°  3.7

## C[S@@](=O)[C@@H]1CC[C@H](C(N)=O)C1

conformer  shape                                                                                   ΔE (kJ/mol)
1          C1-S2-C4-C5 -61°; C6-C7-C8-N9 -60°; C7-C8-N9-H21 -180°; hydrogen bond N9-H···O3 1.97 Å  0.0
2          C1-S2-C4-C5 -173°; C6-C7-C8-N9 92°; C7-C8-N9-H21 -3°                                    8.9
3          C1-S2-C4-C5 177°; C6-C7-C8-N9 60°; C7-C8-N9-H21 -12°                                    10.5
4          C1-S2-C4-C5 67°; C6-C7-C8-N9 174°; C7-C8-N9-H21 -177°                                   12.8
5          C1-S2-C4-C5 -177°; C6-C7-C8-N9 159°; C7-C8-N9-H21 -7°                                   15.4

## C=C(C)C[C@@](N)(O)C(F)F

conformer  shape                                                                                         ΔE (kJ/mol)
1          C1-C2-C4-C5 100°; C2-C4-C5-N6 -58°; C4-C5-N6-H18 52°; C4-C5-O7-H20 70°; C4-C5-C8-F9 -66°      0.0
2          C1-C2-C4-C5 95°; C2-C4-C5-N6 -59°; C4-C5-N6-H18 -179°; C4-C5-O7-H20 -179°; C4-C5-C8-F9 180°   2.6
3          C1-C2-C4-C5 103°; C2-C4-C5-N6 65°; C4-C5-N6-H18 57°; C4-C5-O7-H20 68°; C4-C5-C8-F9 -65°       2.7
4          C1-C2-C4-C5 -102°; C2-C4-C5-N6 -180°; C4-C5-N6-H18 -46°; C4-C5-O7-H20 -86°; C4-C5-C8-F9 171°  3.2
5          C1-C2-C4-C5 -78°; C2-C4-C5-N6 -47°; C4-C5-N6-H18 178°; C4-C5-O7-H20 67°; C4-C5-C8-F9 -65°     6.8